**Computed acidities (isolated molecules, 298.15 K, machine-learned potential, ±2 kJ/mol)**

Nc1ccc(S)nc1

ion formed,atom,deprotonation enthalpy (kJ/mol)
Nc1ccc([S-])nc1,S,1437
[NH-]c1ccc(S)nc1,N,1494

Nc1ccc([N+](=O)[O-])cn1

ion formed,atom,deprotonation enthalpy (kJ/mol)
[NH-]c1ccc([N+](=O)[O-])cn1,N,1420

Nc1ccc([N+](=O)[O-])nc1

ion formed,atom,deprotonation enthalpy (kJ/mol)
[NH-]c1ccc([N+](=O)[O-])nc1,N,1423

O=C(O)c1ccc(Br)cn1

ion formed,atom,deprotonation enthalpy (kJ/mol)
O=C([O-])c1ccc(Br)cn1,O,1420